## Deprotonation enthalpies of C=CC(O)(C#N)CF (computed, gas phase, 298.15 K, machine-learned potential, ±0.5 kcal/mol)

ion formed: atom, deprotonation enthalpy (kcal/mol)
C=CC([O-])(C#N)CF: O, 346.2